Calculated positions (Å) and forces (kcal/mol/Å, ±0.2), distorted molecules. Atoms in the order of the SMILES, hydrogens last

O=CC/N=C\c1ccc(C(F)(F)F)cc1:

Energy above the relaxed shape: 80.2 kcal/mol

atom,x (Å),y (Å),z (Å),Fx (kcal/mol/Å),Fy (kcal/mol/Å),Fz (kcal/mol/Å)
O1,3.132,-0.051,2.068,12.6,-54.5,38.2
C2,3.400,0.963,1.524,-67.4,9.4,-38.9
C3,2.791,1.261,0.210,-27.5,-67.5,-25.1
N4,1.787,2.331,0.274,197.2,1.2,21.9
C5,0.634,2.140,0.165,-246.0,30.2,-22.8
C6,-0.267,0.934,-0.054,70.7,-2.3,20.1
C7,-1.284,1.018,-0.994,65.5,-33.2,84.5
C8,-2.006,-0.083,-1.172,-80.9,47.1,-92.9
C9,-1.702,-1.211,-0.635,40.9,-178.9,98.3
C10,-2.584,-2.464,-0.782,-37.3,59.1,-58.9
F11,-3.010,-2.609,-2.118,-13.4,24.0,38.7
F12,-3.712,-2.234,0.053,45.0,-35.3,-37.5
F13,-1.977,-3.594,-0.640,5.2,-19.8,47.5
C14,-0.625,-1.451,0.297,-25.5,213.6,-95.1
C15,0.118,-0.263,0.624,-65.1,-21.9,-61.5
H16,3.727,1.817,1.966,48.1,54.9,47.7
H17,2.569,0.183,-0.194,-14.1,46.5,10.3
H18,3.548,1.566,-0.416,39.6,28.5,-36.6
H19,-0.054,3.143,0.190,32.3,-46.7,-0.8
H20,-1.390,1.876,-1.468,-21.5,87.1,-50.0
H21,-2.841,-0.047,-1.876,3.5,-2.7,5.0
H22,-0.469,-2.155,0.905,18.8,-145.1,85.3
H23,0.959,-0.353,1.240,19.3,6.3,22.8

Bond to hydrogen, length, relaxed length, force on H away from its neighbour:
C2–H16 1.016 1.102 82.4
C3–H17 1.172 1.089 -43.6
C3–H18 1.029 1.093 59.9
C5–H19 1.217 1.087 -56.8
C7–H20 0.986 1.082 102.1
C8–H21 1.093 1.079 -6.0
C14–H22 0.943 1.081 166.4
C15–H23 1.046 1.080 28.4

C[C@H]1CC[C@@H]1CN:

Energy above the relaxed shape: 47.3 kcal/mol

atom,x (Å),y (Å),z (Å),Fx (kcal/mol/Å),Fy (kcal/mol/Å),Fz (kcal/mol/Å)
C1,0.743,0.323,2.138,50.4,108.1,35.4
C2,0.807,0.263,0.659,-31.3,-66.8,23.1
C3,1.510,-0.954,0.141,14.7,-62.2,-50.5
C4,0.413,-1.023,-1.112,21.1,20.3,101.7
C5,-0.558,-0.238,-0.147,90.0,130.8,-37.6
C6,-1.225,1.093,-0.754,-17.5,-82.5,-45.0
N7,-2.309,0.670,-1.721,-61.9,60.8,110.4
H8,0.167,1.247,2.455,7.6,-26.0,-4.0
H9,1.734,0.425,2.786,-33.3,-3.5,-43.6
H10,0.321,-0.503,2.502,-46.0,-73.2,35.2
H11,1.213,1.143,0.302,11.3,41.1,-29.9
H12,1.428,-1.890,0.760,-11.8,24.6,-3.6
H13,2.608,-1.011,-0.141,-27.0,18.0,3.0
H14,0.870,-0.387,-1.807,-0.8,15.4,-35.7
H15,0.122,-1.980,-1.392,-8.6,-33.1,-22.5
H16,-1.223,-0.736,0.451,-33.0,-36.6,31.3
H17,-1.789,1.690,-0.103,-1.3,18.1,36.3
H18,-0.519,1.698,-1.317,4.5,-2.4,4.6
H19,-2.962,0.042,-1.182,16.3,27.6,-13.2
H20,-1.982,0.080,-2.341,56.7,-78.5,-95.3

Bond to hydrogen, length, relaxed length, force on H away from its neighbour:
C1–H8 1.134 1.091 -26.2
C1–H9 1.188 1.091 -51.8
C1–H10 0.996 1.092 93.0
C2–H11 1.033 1.094 49.8
C3–H12 1.125 1.091 -21.6
C3–H13 1.135 1.089 -27.8
C4–H14 1.047 1.092 32.7
C4–H15 1.039 1.088 39.0
C5–H16 1.024 1.095 57.5
C6–H17 1.048 1.093 33.6
C6–H18 1.087 1.092 -0.8
N7–H19 1.054 1.012 -33.3
N7–H20 0.916 1.012 135.3

COc1ccc(CC(=O)O/N=C/C(C)C)cc1:

Energy above the relaxed shape: 14.3 kcal/mol

atom,x (Å),y (Å),z (Å),Fx (kcal/mol/Å),Fy (kcal/mol/Å),Fz (kcal/mol/Å)
C1,3.566,1.219,3.009,35.4,-6.2,0.9
O2,2.927,1.730,1.889,-2.5,14.5,-8.0
C3,2.482,0.846,0.978,-22.6,4.6,-12.4
C4,1.782,1.397,-0.112,11.5,-17.5,11.8
C5,1.231,0.562,-1.055,-8.1,7.2,-25.2
C6,1.346,-0.832,-0.980,-4.6,5.4,-4.1
C7,0.770,-1.743,-2.050,19.6,15.3,-9.0
C8,-0.072,-2.812,-1.468,17.2,-4.9,4.8
O9,0.313,-3.941,-1.339,-7.4,-6.0,-0.2
O10,-1.270,-2.480,-0.960,-16.3,-9.6,9.4
N11,-1.627,-1.119,-1.088,105.5,-18.9,-64.7
C12,-2.664,-0.902,-0.524,-133.7,22.4,81.9
C13,-3.284,0.493,-0.479,-10.0,-29.5,-8.0
C14,-2.523,1.478,-1.276,37.0,28.9,-55.2
C15,-3.453,0.918,0.947,-22.0,31.8,17.3
C16,2.016,-1.341,0.108,4.7,-21.5,2.8
C17,2.565,-0.527,1.084,26.5,-12.7,31.2
H18,4.457,0.626,2.722,-6.6,6.0,2.2
H19,3.909,2.071,3.589,-3.7,-1.2,2.0
H20,2.933,0.575,3.582,-12.7,-6.1,11.0
H21,1.713,2.455,-0.181,-2.6,15.2,-2.3
H22,0.726,1.028,-1.919,4.3,-9.3,11.9
H23,1.575,-2.243,-2.605,-4.8,1.7,5.6
H24,0.222,-1.129,-2.745,-7.1,3.3,-5.3
H25,-3.226,-1.677,0.075,16.0,12.4,-17.1
H26,-4.307,0.407,-0.878,5.8,-4.3,-3.6
H27,-1.460,1.593,-0.901,-29.0,0.5,-4.9
H28,-3.043,2.476,-1.283,14.4,-21.4,2.0
H29,-2.386,1.157,-2.393,-9.8,11.0,45.8
H30,-3.954,1.930,0.996,9.5,-24.6,-3.0
H31,-4.073,0.226,1.520,2.5,0.0,-0.8
H32,-2.509,1.044,1.444,12.5,-2.3,6.1
H33,2.146,-2.419,0.219,-3.0,5.2,-2.2
H34,3.122,-0.996,1.932,-15.6,10.6,-20.8

Bond to hydrogen, length, relaxed length, force on H away from its neighbour:
C1–H18 1.108 1.091 -9.1
C1–H19 1.086 1.085 -1.0
C1–H20 1.069 1.091 17.1
C4–H21 1.062 1.081 15.5
C5–H22 1.104 1.082 -15.2
C7–H23 1.098 1.087 -7.1
C7–H24 1.077 1.086 8.9
C12–H25 1.129 1.089 -25.5
C13–H26 1.101 1.095 -3.7
C14–H27 1.133 1.090 -28.8
C14–H28 1.125 1.089 -25.6
C14–H29 1.170 1.088 -47.9
C15–H30 1.130 1.089 -26.4
C15–H31 1.092 1.089 -1.8
C15–H32 1.074 1.090 13.5
C16–H33 1.091 1.083 -5.7
C17–H34 1.118 1.078 -28.0

OB(O)c1cccc(/C=C\CCl)c1:

Energy above the relaxed shape: 5.1 kcal/mol

atom,x (Å),y (Å),z (Å),Fx (kcal/mol/Å),Fy (kcal/mol/Å),Fz (kcal/mol/Å)
O1,-0.913,-0.045,-3.244,-0.9,1.8,3.3
B2,-0.222,-1.052,-2.631,4.5,-12.5,-24.9
O3,0.260,-2.034,-3.489,23.1,-6.7,140.5
C4,0.033,-1.131,-1.088,2.1,-4.3,-4.6
C5,0.718,-2.228,-0.555,0.2,-0.1,0.7
C6,0.934,-2.334,0.814,-0.1,-0.1,-0.7
C7,0.480,-1.340,1.670,0.0,0.2,0.5
C8,-0.180,-0.214,1.169,-0.2,-0.5,-0.5
C9,-0.643,0.828,2.100,-0.1,0.4,-0.4
C10,-0.546,2.153,1.934,-0.2,0.0,0.6
C11,0.119,2.843,0.794,0.1,0.4,-0.6
Cl12,1.263,4.078,1.416,-0.2,0.0,0.1
C13,-0.408,-0.140,-0.207,-0.6,1.5,0.0
H14,-1.253,0.617,-2.643,-0.3,0.6,0.2
H15,0.066,-1.906,-4.340,-28.1,20.7,-114.1
H16,1.069,-3.002,-1.222,0.1,-0.2,-0.3
H17,1.455,-3.192,1.216,0.1,-0.3,0.1
H18,0.646,-1.425,2.736,0.0,0.0,-0.1
H19,-1.092,0.473,3.020,0.0,-0.1,0.2
H20,-0.943,2.804,2.703,0.3,-0.2,-0.2
H21,-0.587,3.386,0.169,0.2,-0.2,0.3
H22,0.699,2.162,0.180,0.1,-0.1,-0.1
H23,-0.971,0.710,-0.577,0.0,-0.2,0.0

Bond to hydrogen, length, relaxed length, force on H away from its neighbour:
O1–H14 0.957 0.957 0.6
O3–H15 0.882 0.959 119.3
C5–H16 1.080 1.080 0.4
C6–H17 1.081 1.081 0.3
C7–H18 1.082 1.082 -0.1
C9–H19 1.084 1.084 0.2
C10–H20 1.083 1.083 -0.4
C11–H21 1.088 1.088 -0.4
C11–H22 1.085 1.085 0.2
C13–H23 1.085 1.085 -0.2

C/C(Br)=C\C(F)(F)F:

Energy above the relaxed shape: 21.4 kcal/mol

atom,x (Å),y (Å),z (Å),Fx (kcal/mol/Å),Fy (kcal/mol/Å),Fz (kcal/mol/Å)
C1,1.540,-0.123,-0.123,24.7,50.1,-81.5
C2,0.501,-0.465,0.794,-57.9,20.9,3.2
Br3,0.939,-1.146,2.450,13.7,-14.0,18.4
C4,-0.795,-0.197,0.607,-49.1,20.9,26.8
C5,-1.420,0.543,-0.596,60.4,-142.5,2.5
F6,-2.692,0.550,-0.604,-61.2,13.3,15.9
F7,-0.934,1.654,-0.871,28.7,100.4,-10.3
F8,-1.074,-0.280,-1.657,-3.2,1.5,-13.7
H9,2.059,-0.995,-0.457,10.1,-15.8,-4.7
H10,1.134,0.404,-1.136,19.2,-29.9,59.7
H11,2.308,0.553,0.288,-9.8,-5.8,1.9
H12,-1.569,-0.408,1.394,24.3,0.9,-18.2

Bond to hydrogen, length, relaxed length, force on H away from its neighbour:
C1–H9 1.068 1.089 19.3
C1–H10 1.212 1.086 -69.3
C1–H11 1.103 1.088 -9.7
C4–H12 1.124 1.078 -29.7

O=C(/C=C\c1ccncc1)OCO:

Energy above the relaxed shape: 8.1 kcal/mol

atom,x (Å),y (Å),z (Å),Fx (kcal/mol/Å),Fy (kcal/mol/Å),Fz (kcal/mol/Å)
O1,1.071,0.452,0.992,0.7,-0.9,0.8
C2,0.298,-0.191,1.667,-12.5,-5.2,-7.2
C3,-0.999,-0.755,1.246,0.3,0.7,-1.5
C4,-1.554,-0.691,0.025,-0.4,-0.3,0.2
C5,-1.033,-0.155,-1.242,-0.4,0.0,0.4
C6,-1.916,0.510,-2.093,0.0,0.2,-0.4
C7,-1.455,0.992,-3.311,-0.3,0.0,-0.1
N8,-0.203,0.831,-3.743,0.5,-0.2,0.1
C9,0.630,0.169,-2.934,-0.3,0.1,-0.1
C10,0.274,-0.333,-1.690,0.3,0.2,-0.6
O11,0.519,-0.469,2.964,0.5,4.9,-22.8
C12,1.735,0.132,3.377,-9.2,-39.7,136.5
O13,2.862,-0.464,2.937,8.9,2.2,-29.5
H14,-1.566,-1.213,2.043,-0.1,0.0,0.3
H15,-2.562,-1.083,-0.048,0.1,0.1,-0.1
H16,-2.949,0.659,-1.809,0.0,-0.1,0.0
H17,-2.124,1.522,-3.976,0.1,0.0,0.3
H18,1.639,0.035,-3.301,0.0,0.0,0.0
H19,1.001,-0.856,-1.091,0.1,-0.1,0.2
H20,1.685,1.182,3.303,-0.5,27.2,-16.8
H21,1.712,-0.121,4.540,0.6,16.8,-52.8
H22,2.934,-0.128,2.038,11.7,-5.6,-6.9

Bond to hydrogen, length, relaxed length, force on H away from its neighbour:
C3–H14 1.080 1.080 0.3
C4–H15 1.084 1.084 -0.1
C6–H16 1.082 1.082 0.0
C7–H17 1.082 1.082 -0.2
C9–H18 1.082 1.082 0.0
C10–H19 1.077 1.077 0.2
C12–H20 1.054 1.090 28.3
C12–H21 1.190 1.083 -55.2
O13–H22 0.962 0.962 5.4